Enthalpies of homolysis of O=C1NC(=O)C(Oc2ccccc2)N1 (computed, gas phase, 298.15 K, ±0.03 eV):

bond,radicals formed,enthalpy of homolysis (eV)
N-H,O=C1[N]C(=O)C(Oc2ccccc2)N1 + [H],5.205
C-H,O=C1NC(=O)C(Oc2cc[c]cc2)N1 + [H],4.927
C-H,O=C1NC(=O)C(Oc2[c]cccc2)N1 + [H],4.910
C-H,O=C1NC(=O)C(Oc2c[c]ccc2)N1 + [H],4.891
N-H,O=C1[N]C(Oc2ccccc2)C(=O)N1 + [H],4.789
C-O,[O]C1NC(=O)NC1=O + [c]1ccccc1,4.373
C-H,O=C1N[C](Oc2ccccc2)C(=O)N1 + [H],3.720
C-O,O=C1[CH]NC(=O)N1 + [O]c1ccccc1,2.259